Electron affinities of radicals, computed (isolated molecules, 298.15 K, ±1.9 kJ/mol)

radical	anion	electron affinity (kJ/mol)
C=CC1=N[N]CC1	C=CC1=N[N-]CC1	139
C[Si](C)(C)CCO[O]	C[Si](C)(C)CCO[O-]	144
Cn1nnnc1[NH]	Cn1nnnc1[NH-]	244
C=CC1=N[N]C(C(=O)O)=C1	C=Cc1cc(C(=O)O)[n-]n1	327
C=Cc1cc(C([O])=O)[nH]n1	C=Cc1cc(C(=O)[O-])[nH]n1	398